Computed effects of one substituent (isolated molecules, 298.15 K, from a machine-learned potential, ±0.5 kcal/mol)

Addition of hydrogen cyanide to the carbonyl group with C#N:

substituent	molecule	product	reaction enthalpy (kcal/mol)
amino	NCC(=O)CON=O	N#CC(O)(CN)CON=O	-15.1
mercapto	O=NOCC(=O)CS	N#CC(O)(CS)CON=O	-14.7
dimethylamino	CN(C)CC(=O)CON=O	CN(C)CC(O)(C#N)CON=O	-13.9
fluoro	O=NOCC(=O)CF	N#CC(O)(CF)CON=O	-13.2
bromo	O=NOCC(=O)CBr	N#CC(O)(CBr)CON=O	-12.9
phenyl	O=NOCC(=O)Cc1ccccc1	N#CC(O)(CON=O)Cc1ccccc1	-12.0
H	CC(=O)CON=O	CC(O)(C#N)CON=O	-11.2

Bond dissociation enthalpy:

substituent	molecule	product	bond dissociation enthalpy (kcal/mol)
cyano	CC(CC#N)C(=O)OO	CC([CH]C#N)C(=O)OO + [H]	94.2
carboxy	CC(CC(=O)O)C(=O)OO	CC([CH]C(=O)O)C(=O)OO + [H]	96.1
chloro	CC(CCl)C(=O)OO	CC([CH]Cl)C(=O)OO + [H]	98.5
acetoxy	CC(=O)OCC(C)C(=O)OO	CC(=O)O[CH]C(C)C(=O)OO + [H]	99.0
aminomethyl	CC(CCN)C(=O)OO	CC([CH]CN)C(=O)OO + [H]	99.8
isopropyl	CC(C)CC(C)C(=O)OO	CC(C)[CH]C(C)C(=O)OO + [H]	100.2
hydroxymethyl	CC(CCO)C(=O)OO	CC([CH]CO)C(=O)OO + [H]	100.9
H	CC(C)C(=O)OO	[CH2]C(C)C(=O)OO + [H]	102.7